## Bonds broken and formed (computed, gas phase, 298.15 K, bond dissociation enthalpies in kJ/mol, ±2 kJ/mol)

O=Cc1ccc(OS(=O)(=O)O)o1 + Br (hydrogen bromide) → O=CBr + O=S(=O)(O)Oc1ccco1 (2-sulfooxyfuran): ΔH 20.6 kJ/mol
  broken: C-C in O=Cc1ccc(OS(=O)(=O)O)o1 445.5, Br-H in Br (hydrogen bromide) 364.7
  formed: C-Br in O=CBr 283.1, C-H in O=S(=O)(O)Oc1ccco1 (2-sulfooxyfuran) 506.5